Computed reaction enthalpies from bond strengths (isolated molecules, 298.15 K, bond dissociation enthalpies in kJ/mol, ±2 kJ/mol)

Oc1ccn[nH]1 + C (methane) -> Cc1cc(O)[nH]n1 + [H][H] (hydrogen); broken C-H in Oc1ccn[nH]1 488, C-H in C (methane) 438; formed C-C in Cc1cc(O)[nH]n1 456, H-H in [H][H] (hydrogen) 435; ΔH 926 - 891 = 35 kJ/mol

C=Cc1cccc(S)n1 + ClCl (chlorine) -> Sc1cccc(Cl)n1 + C=CCl (vinyl chloride); broken C-C in C=Cc1cccc(S)n1 474, Cl-Cl in ClCl (chlorine) 242; formed C-Cl in Sc1cccc(Cl)n1 390, C-Cl in C=CCl (vinyl chloride) 396; ΔH 716 - 786 = -70 kJ/mol

CC(=O)CC(=O)NCBr + ClCl (chlorine) -> CC(=O)CC(=O)NC(Cl)Br + Cl (hydrogen chloride); broken C-H in CC(=O)CC(=O)NCBr 401, Cl-Cl in ClCl (chlorine) 242; formed C-Cl in CC(=O)CC(=O)NC(Cl)Br 317, H-Cl in Cl (hydrogen chloride) 431; ΔH 643 - 748 = -105 kJ/mol

CCOc1cccc(N(C)C)c1 + Cl (hydrogen chloride) -> CCl (chloromethane) + COc1cccc(N(C)C)c1; broken C-C in CCOc1cccc(N(C)C)c1 370, Cl-H in Cl (hydrogen chloride) 431; formed C-Cl in CCl (chloromethane) 350, C-H in COc1cccc(N(C)C)c1 407; ΔH 801 - 757 = 44 kJ/mol

C=CC=CC(=O)C(=O)O + [H][H] (hydrogen) -> C=CC=C (1,3-butadiene) + O=CC(=O)O; broken C-C in C=CC=CC(=O)C(=O)O 428, H-H in [H][H] (hydrogen) 435; formed C-H in C=CC=C (1,3-butadiene) 468, C-H in O=CC(=O)O 382; ΔH 863 - 850 = 13 kJ/mol

O=C(NCO)NCBr + C (methane) -> CC(=O)NCO + NCBr; broken C-N in O=C(NCO)NCBr 404, C-H in C (methane) 438; formed C-C in CC(=O)NCO 376, N-H in NCBr 436; ΔH 842 - 812 = 30 kJ/mol